Enthalpies of isomers, calculated (gas phase, 298.15 K)

C8H4F3N3O (±3 kJ/mol)

isomer	enthalpy above the lowest of these (kJ/mol)
FC(F)(F)Oc1cncc2cncnc12	0.0
FC(F)(F)Oc1nncc2ncccc12	56.6
FC(F)(F)Oc1ccc2nnncc2c1	134.9

C11H22N4S (±1.1 kJ/mol)

isomer	enthalpy above the lowest of these (kJ/mol)
C1C[C@H]2CCN[C@@]2(NC[C@H]2CNSC2)CN1	0.0
C1C[C@H]2CCN[C@]2(NC[C@@H]2CNSC2)CN1	1.5
C1C[C@H]2CCN[C@@]2(NC[C@@H]2CNSC2)CN1	3.6
C1C[C@H]2CCN[C@]2(NC[C@H]2CNSC2)CN1	8.3

C10H20N2O2 (±1 kJ/mol)

isomer	enthalpy above the lowest of these (kJ/mol)
CC[C@H]1N[C@](C)(/C=N/O)CC[C@H]1OC	0.0
CC[C@H]1N[C@](C)(/C=N/O)CC[C@@H]1OC	5.0
CC[C@H]1N[C@@](C)(/C=N/O)CC[C@H]1OC	11.7
CC[C@H]1N[C@](C)(/C=N\O)CC[C@H]1OC	13.8

C7H13NO3S2 (±1 kJ/mol)

isomer	enthalpy above the lowest of these (kJ/mol)
CS(=O)(=O)[C@H]1OC[C@@H]2CNC[C@@H]2S1	0.0
CS(=O)(=O)[C@H]1OC[C@H]2CNC[C@H]2S1	4.5
CS(=O)(=O)[C@H]1OC[C@H]2CNC[C@@H]2S1	5.0
CS(=O)(=O)[C@H]1OC[C@@H]2CNC[C@H]2S1	14.0

C10H10ClNO2 (±3 kJ/mol)

isomer	enthalpy above the lowest of these (kJ/mol)
Nc1ccc([C@H]2C(=O)OC[C@@H]2Cl)cc1	0.0
Nc1ccc(CC(=O)C(=O)CCl)cc1	65.5
N[C@H](O)/C=C\C(=O)c1ccc(Cl)cc1	90.1

C14H19NOSi (±3 kJ/mol)

isomer	enthalpy above the lowest of these (kJ/mol)
COc1ccc(-c2ccc([Si](C)(C)C)[nH]2)cc1	0.0
CCOC[Si](C)(C)c1cccc2cnccc12	27.3
C[Si](C)(C)[C@H]1CCCc2ccc3nocc3c21	91.7